## Tree of single atoms of C, Cl and Mg, C4Cl4Mg4, calculated

Start (Å):
C (-0.02, 0.05, 0.16); Cl (-0.00, 1.98, 0.03); Mg (0.15, 3.98, -0.08); C (0.00, 5.96, -0.10); Cl (0.01, 7.99, -0.00); Mg (0.08, 10.01, 0.00); C (-4.26, 4.35, 0.07); Cl (-2.21, 3.51, -0.01); Mg (2.18, 3.57, -0.03); C (4.34, 4.27, 0.02); Cl (-2.83, 7.82, -0.02); Mg (2.84, 7.93, 0.05)

Relaxed: C3Cl3Mg4 and CCl
Energy released: 541 kcal/mol, ±2%

Heated to 2200 K, 1.5 ps at each temperature: C4Cl4Mg4